## Computed enthalpies of isomers (isolated molecules, 298.15 K)

### C4H6N2O2 (±1.5 kJ/mol)

| isomer | ΔH relative to the lowest isomer listed (kJ/mol) |
| --- | --- |
| CCOc1ncno1 | 7 |
| COc1n[nH]cc1O | 1 |
| COc1noc(C)n1 | 0 |

### C10H13NO2S2 (±1 kJ/mol)

| isomer | ΔH relative to the lowest isomer listed (kJ/mol) |
| --- | --- |
| CS(=O)(=O)[C@H]1N[C@@H](S)Cc2ccccc21 | 5 |
| CS(=O)(=O)[C@H]1N[C@H](S)Cc2ccccc21 | 0 |

### C8H8O2S (±2 kJ/mol)

| isomer | ΔH relative to the lowest isomer listed (kJ/mol) |
| --- | --- |
| O=CCOc1cccc(S)c1 | 107 |
| O=Cc1cccc(OCS)c1 | 86 |
| O=C(CO)c1cccc(S)c1 | 39 |
| O=C(CS)c1cccc(O)c1 | 31 |
| O=C(CS)Oc1ccccc1 | 22 |
| O=C(OCS)c1ccccc1 | 0 |

### C7H12O2 (±0.8 kJ/mol)

| isomer | ΔH relative to the lowest isomer listed (kJ/mol) |
| --- | --- |
| O=C[C@@H]1CC[C@H](O)CC1 | 1 |
| O=C[C@@H]1CC[C@@H](O)CC1 | 0 |

### C6H8O5 (±2 kJ/mol)

| isomer | ΔH relative to the lowest isomer listed (kJ/mol) |
| --- | --- |
| CC(=O)CC(=O)CC(=O)OO | 261 |
| O=CCOC(=O)OC[C@H]1CO1 | 196 |
| O=C(O)CC(=O)/C=C(\O)CO | 22 |
| COC(=O)C(=O)CCC(=O)O | 0 |

### C13H10OS (±3 kJ/mol)

| isomer | ΔH relative to the lowest isomer listed (kJ/mol) |
| --- | --- |
| C#Cc1ccc(-c2ccc(OC)cc2)s1 | 209 |
| O=C=C(Cc1ccccc1)c1cccs1 | 101 |
| O=C=C(Cc1cccs1)c1ccccc1 | 98 |
| O=Cc1cccc(/C=C/c2cccs2)c1 | 63 |
| O=C(c1ccccc1)c1ccccc1S | 0 |

### C17H21N3O2 (±4 kJ/mol)

| isomer | ΔH relative to the lowest isomer listed (kJ/mol) |
| --- | --- |
| CCc1ccc(CNC[C@H]2C[C@H]2OC(=O)c2cn[nH]c2)cc1 | 79 |
| Cc1cc2c(C)nccc2cc1[C@](N)(O)[C@H]1[C@H]2N[C@H]2C[C@H]1O | 0 |

### C6H5F3O3 (±2 kJ/mol)

| isomer | ΔH relative to the lowest isomer listed (kJ/mol) |
| --- | --- |
| COC(=O)C1=C[C@H]1OC(F)(F)F | 8 |
| C#C[C@H](O)C(=O)COC(F)(F)F | 0 |